## Bond dissociation enthalpy by substituent, computed (gas phase, 298.15 K, machine-learned potential, ±2 kJ/mol)

substituent	molecule	product	bond dissociation enthalpy (kJ/mol)
2-thienyl	OCCC(Cl)Cc1cccs1	OCC[CH]Cl + [CH2]c1cccs1	310.1
vinyl	C=CCC(Cl)CCO	[CH2]C=C + OCC[CH]Cl	310.7
4-chlorophenyl	OCCC(Cl)Cc1ccc(Cl)cc1	OCC[CH]Cl + [CH2]c1ccc(Cl)cc1	320.9
dimethylamino	CN(C)CC(Cl)CCO	[CH2]N(C)C + OCC[CH]Cl	344.6
hydroxy	OCCC(Cl)CO	OCC[CH]Cl + [CH2]O	366.6
isopropyl	CC(C)CC(Cl)CCO	[CH2]C(C)C + OCC[CH]Cl	370.1
H	CC(Cl)CCO	[CH3] + OCC[CH]Cl	374.5
methoxymethyl	COCCC(Cl)CCO	[CH2]COC + OCC[CH]Cl	377.2